## Conformers (calculated, gas phase, atoms numbered as in the SMILES, hydrogens last, ±0.4 kJ/mol)

### C=C(C)/C=N\CC(C)=O

conformer: shape, energy above the lowest (kJ/mol)
1: C1-C2-C4-N5 -47°; C4-N5-C6-C7 106°; N5-C6-C7-C8 57°, 0.00
2: C1-C2-C4-N5 -176°; C4-N5-C6-C7 162°; N5-C6-C7-C8 24°, 2.90
3: C1-C2-C4-N5 62°; C4-N5-C6-C7 73°; N5-C6-C7-C8 162°, 3.01
4: C1-C2-C4-N5 180°; C4-N5-C6-C7 98°; N5-C6-C7-C8 45°, 3.64

### C=C(C)/C=N\CC(N)=O

1: C1-C2-C4-N5 44°; C4-N5-C6-C7 150°; N5-C6-C7-N8 10°; C6-C7-N8-H18 180°, 0.00
2: C1-C2-C4-N5 -176°; C4-N5-C6-C7 178°; N5-C6-C7-N8 1°; C6-C7-N8-H18 0°, 0.41
3: C1-C2-C4-N5 -50°; C4-N5-C6-C7 110°; N5-C6-C7-N8 24°; C6-C7-N8-H18 -4°, 3.83
4: C1-C2-C4-N5 175°; C4-N5-C6-C7 112°; N5-C6-C7-N8 24°; C6-C7-N8-H18 -6°, 7.18

### C=C(C)/C=N/CCc1ccccc1

1: C1-C2-C4-N5 179°; C4-N5-C6-C7 108°; N5-C6-C7-C8 -66°; C6-C7-C8-C9 92°, 0.00
2: C1-C2-C4-N5 179°; C4-N5-C6-C7 -121°; N5-C6-C7-C8 -176°; C6-C7-C8-C9 -96°, 3.67
3: C1-C2-C4-N5 180°; C4-N5-C6-C7 118°; N5-C6-C7-C8 176°; C6-C7-C8-C9 83°, 3.80

### C=C(C)/C=N\CO

1: C1-C2-C4-N5 41°; C4-N5-C6-O7 148°; N5-C6-O7-H16 37°, 0.00
2: C1-C2-C4-N5 -180°; C4-N5-C6-O7 -180°; N5-C6-O7-H16 0°, 1.64
3: C1-C2-C4-N5 -175°; C4-N5-C6-O7 75°; N5-C6-O7-H16 57°, 7.63
4: C1-C2-C4-N5 -180°; C4-N5-C6-O7 -180°; N5-C6-O7-H16 180°, 16.92

### C=C(C)/C=N/COC(C)=O

1: C1-C2-C4-N5 180°; C4-N5-C6-O7 -1°; N5-C6-O7-C8 175°; C6-O7-C8-C9 179°, 0.00
2: C1-C2-C4-N5 -179°; C4-N5-C6-O7 124°; N5-C6-O7-C8 -79°; C6-O7-C8-C9 175°, 0.63
3: C1-C2-C4-N5 179°; C4-N5-C6-O7 120°; N5-C6-O7-C8 -80°; C6-O7-C8-C9 176°, 0.67
4: C1-C2-C4-N5 -180°; C4-N5-C6-O7 180°; N5-C6-O7-C8 -180°; C6-O7-C8-C9 -180°, 9.26

### C=C(C)/C=N\COC(C)=O

1: C1-C2-C4-N5 -51°; C4-N5-C6-O7 -143°; N5-C6-O7-C8 77°; C6-O7-C8-C9 -176°, 0.00
2: C1-C2-C4-N5 -176°; C4-N5-C6-O7 -173°; N5-C6-O7-C8 79°; C6-O7-C8-C9 -174°, 2.77
3: C1-C2-C4-N5 -41°; C4-N5-C6-O7 -151°; N5-C6-O7-C8 -85°; C6-O7-C8-C9 173°, 3.09
4: C1-C2-C4-N5 39°; C4-N5-C6-O7 154°; N5-C6-O7-C8 173°; C6-O7-C8-C9 178°, 4.49
5: C1-C2-C4-N5 63°; C4-N5-C6-O7 -145°; N5-C6-O7-C8 78°; C6-O7-C8-C9 -175°, 4.96